# Conformers of C=C(C#CC)CO/C=C/c1ccc(C#N)cc1, computed (gas phase, atoms numbered as in the SMILES, hydrogens last, from a machine-learned potential, ±0.4 kJ/mol)

conformer,shape,energy above the lowest (kJ/mol)
1,C1-C2-C6-O7 -7°; C2-C6-O7-C8 -81°; C6-O7-C8-C9 7°; C8-C9-C10-C11 21°,0.00
2,C1-C2-C6-O7 6°; C2-C6-O7-C8 82°; C6-O7-C8-C9 -7°; C8-C9-C10-C11 158°,0.00
3,C1-C2-C6-O7 -10°; C2-C6-O7-C8 -81°; C6-O7-C8-C9 6°; C8-C9-C10-C11 -160°,0.03
4,C1-C2-C6-O7 1°; C2-C6-O7-C8 178°; C6-O7-C8-C9 2°; C8-C9-C10-C11 -161°,0.17
5,C1-C2-C6-O7 118°; C2-C6-O7-C8 -179°; C6-O7-C8-C9 -1°; C8-C9-C10-C11 159°,3.83